**Computed conformers of C#CCc1ccc(-c2ccc(F)cc2)cc1 (gas phase, atoms numbered as in the SMILES, hydrogens last, ±0.004 eV)**

conformer: shape, energy above the lowest (eV)
1: C2-C3-C4-C5 -8°; C6-C7-C8-C9 40°, 0.000
2: C2-C3-C4-C5 -97°; C6-C7-C8-C9 142°, 0.022